**Acidities (calculated, gas phase, 298.15 K, machine-learned potential, ±0.5 kcal/mol)**

N#CCC(NCl)C(=O)O

{"ion_formed": "N#CCC(NCl)C(=O)[O-]", "atom": "O", "deprotonation_enthalpy_kcal_per_mol": 322.1}
{"ion_formed": "N#C[CH-]C(NCl)C(=O)O", "atom": "C", "deprotonation_enthalpy_kcal_per_mol": 349.6}

N#CCNC(C(=O)O)c1ccc(C#N)cc1

{"ion_formed": "N#CCNC(C(=O)[O-])c1ccc(C#N)cc1", "atom": "O", "deprotonation_enthalpy_kcal_per_mol": 319.8}
{"ion_formed": "N#CCN[C-](C(=O)O)c1ccc(C#N)cc1", "atom": "C", "deprotonation_enthalpy_kcal_per_mol": 330.4}
{"ion_formed": "N#C[CH-]NC(C(=O)O)c1ccc(C#N)cc1", "atom": "C", "deprotonation_enthalpy_kcal_per_mol": 350.5}

N#CCNC(CF)C(=O)O

{"ion_formed": "N#CCNC(CF)C(=O)[O-]", "atom": "O", "deprotonation_enthalpy_kcal_per_mol": 326.5}
{"ion_formed": "N#CCN[C-](CF)C(=O)O", "atom": "C", "deprotonation_enthalpy_kcal_per_mol": 344.2}
{"ion_formed": "N#C[CH-]NC(CF)C(=O)O", "atom": "C", "deprotonation_enthalpy_kcal_per_mol": 355.7}